## Heats of reaction, calculated (isolated molecules, 298.15 K, ±3 kJ/mol)

reaction,type,heat of reaction (kJ/mol),Gibbs energy of reaction (kJ/mol),log10 K
CCc1cccc(OCF)c1 + chlorine (ClCl) = CC(Cl)c1cccc(OCF)c1 + hydrogen chloride (Cl),chlorination of a saturated carbon,-127,-123,21.5
CCc1cccc(OCF)c1 + chlorine (ClCl) = CCc1cc(OCF)ccc1Cl + hydrogen chloride (Cl),chlorination of the aromatic ring,-123,-120,21.0
CCc1cccc(OCF)c1 + nitric acid (O[N+](=O)[O-]) = CCc1cccc(OCF)c1[N+](=O)[O-] + water (O),nitration of the aromatic ring with nitric acid,-104,-97,17.1
CCc1cccc(OCF)c1 + chlorine (ClCl) = CCc1cccc(OCF)c1Cl + hydrogen chloride (Cl),chlorination of the aromatic ring,-116,-112,19.6
CCc1cccc(OCF)c1 + chlorine (ClCl) = CCc1cccc(OC(F)Cl)c1 + hydrogen chloride (Cl),chlorination of a saturated carbon,-121,-119,20.8
CCc1cccc(OCF)c1 + methane (C) = ethane (CC) + Cc1cccc(OCF)c1,exchange of groups with methane,11,6,-1.0
CCc1cccc(OCF)c1 + nitric acid (O[N+](=O)[O-]) = CCc1ccc([N+](=O)[O-])c(OCF)c1 + water (O),nitration of the aromatic ring with nitric acid,-107,-101,17.8
CSC1CCCC1N[N+](=O)[O-] + hydrogen peroxide (OO) = CS(=O)C1CCCC1N[N+](=O)[O-] + water (O),oxidation of the sulfur atom with hydrogen peroxide,-223,-215,37.7
CSC1CCCC1N[N+](=O)[O-] + chlorine (ClCl) = O=[N+]([O-])NC1CCCC1SCCl + hydrogen chloride (Cl),chlorination of a saturated carbon,-112,-108,18.9
CSC1CCCC1N[N+](=O)[O-] + chlorine (ClCl) = CSC1C(Cl)CCC1N[N+](=O)[O-] + hydrogen chloride (Cl),chlorination of a saturated carbon,-122,-120,21.1
CSc1oc(C=O)cc1Cc1ccccc1 + methane (C) = CSc1oc(C=O)cc1C + toluene (Cc1ccccc1),exchange of groups with methane,13,-4,0.7
CSc1oc(C=O)cc1Cc1ccccc1 + chlorine (ClCl) = CSc1oc(C=O)c(Cl)c1Cc1ccccc1 + hydrogen chloride (Cl),chlorination of the aromatic ring,-110,-107,18.8
CSc1oc(C=O)cc1Cc1ccccc1 + nitric acid (O[N+](=O)[O-]) = CSc1oc(C=O)cc1Cc1cccc([N+](=O)[O-])c1 + water (O),nitration of the aromatic ring with nitric acid,-125,-118,20.7
CSc1oc(C=O)cc1Cc1ccccc1 + hydrogen ([H][H]) = CSc1oc(CO)cc1Cc1ccccc1,hydrogenation of the C=O bond,-63,-29,5.1
CSc1oc(C=O)cc1Cc1ccccc1 + chlorine (ClCl) = O=Cc1cc(Cc2ccccc2)c(SCCl)o1 + hydrogen chloride (Cl),chlorination of a saturated carbon,-112,-108,18.8
CSc1oc(C=O)cc1Cc1ccccc1 + hydroxylamine (NO) = CSc1oc(C=NO)cc1Cc1ccccc1 + water (O),oxime formation,-55,-49,8.5
CSc1oc(C=O)cc1Cc1ccccc1 + methylamine (CN) = CN=Cc1cc(Cc2ccccc2)c(SC)o1 + water (O),imine formation with methylamine,-23,-18,3.2
CSc1oc(C=O)cc1Cc1ccccc1 + hydrogen peroxide (OO) = CS(=O)c1oc(C=O)cc1Cc1ccccc1 + water (O),oxidation of the sulfur atom with hydrogen peroxide,-195,-188,32.9
CC(C)(C)CC#CCCN + hydrogen ([H][H]) = CC(C)(C)CC=CCCN,hydrogenation of the C#C bond to C=C,-156,-117,20.6
CC(C)(C)CC#CCCN + methane (C) = CC#CCCN + neopentane (CC(C)(C)C),exchange of groups with methane,13,7,-1.2
CC(C)(C)CC#CCCN + chlorine (ClCl) = CC(C)(C)CC#CC(Cl)CN + hydrogen chloride (Cl),chlorination of a saturated carbon,-121,-117,20.5
CC(C)(C)CC#CCCN + chlorine (ClCl) = CC(C)(CCl)CC#CCCN + hydrogen chloride (Cl),chlorination of a saturated carbon,-125,-120,21.0
N#CCOC(=O)NCC(F)(F)F + water (O) = NC(=O)COC(=O)NCC(F)(F)F,addition of water to the C≡N bond,-94,-43,7.6
N#CCOC(=O)NCC(F)(F)F + methane (C) = acetonitrile (CC#N) + COC(=O)NCC(F)(F)F,exchange of groups with methane,-12,-19,3.3
N#CCOC(=O)NCC(F)(F)F + methane (C) = CCNC(=O)OCC#N + fluoroform (FC(F)F),exchange of groups with methane,26,17,-3.0
N#CCOC(=O)NCC(F)(F)F + chlorine (ClCl) = N#CCOC(=O)NC(Cl)C(F)(F)F + hydrogen chloride (Cl),chlorination of a saturated carbon,-105,-101,17.8
N#CCOC(=O)NCC(F)(F)F + water (O) = N#CCOC(=O)O + NCC(F)(F)F,hydrolysis of the C(=O)-N bond,28,22,-3.9
N#CCOC(=O)NCC(F)(F)F + water (O) = N#CCO + O=C(O)NCC(F)(F)F,hydrolysis of the C(=O)-O bond,7,0,0.0
N#CCOC(=O)NCC(F)(F)F + chlorine (ClCl) = N#CC(Cl)OC(=O)NCC(F)(F)F + hydrogen chloride (Cl),chlorination of a saturated carbon,-102,-99,17.3
OCCC(O)CCO + methane (C) = 1-propanol (CCCO) + OCCCO,exchange of groups with methane,38,26,-4.6
OCCC(O)CCO = O=C(CCO)CCO + hydrogen ([H][H]),loss of hydrogen from the alcohol,64,27,-4.7
OCCC(O)CCO + methane (C) = CC(O)CCO + ethanol (CCO),exchange of groups with methane,19,8,-1.4
OCCC(O)CCO = OCC=CCCO + water (O),loss of water,57,10,-1.7
OCCC(O)CCO + chlorine (ClCl) = OCCC(O)C(Cl)CO + hydrogen chloride (Cl),chlorination of a saturated carbon,-121,-118,20.6
OCCC(O)CCO + chlorine (ClCl) = OCCC(O)CC(O)Cl + hydrogen chloride (Cl),chlorination of a saturated carbon,-149,-145,25.5
OCCC(O)CCO = C=CC(O)CCO + water (O),loss of water,46,-3,0.5
OCCC(O)CCO = O=CCC(O)CCO + hydrogen ([H][H]),loss of hydrogen from the alcohol,74,38,-6.6
CSc1cccc(C(=O)CS)c1 + methane (C) = CSc1cccc(C)c1 + O=CCS,exchange of groups with methane,46,30,-5.3
CSc1cccc(C(=O)CS)c1 + hydroxylamine (NO) = CSc1cccc(C(CS)=NO)c1 + water (O),oxime formation,-45,-38,6.6
CSc1cccc(C(=O)CS)c1 + methylamine (CN) = CN=C(CS)c1cccc(SC)c1 + water (O),imine formation with methylamine,-2,4,-0.8
CSc1cccc(C(=O)CS)c1 + hydrogen cyanide (C#N) = CSc1cccc(C(O)(C#N)CS)c1,addition of hydrogen cyanide to the carbonyl group,-46,4,-0.7
CSc1cccc(C(=O)CS)c1 + methane (C) = CCS + CSc1cccc(C=O)c1,exchange of groups with methane,29,19,-3.3
CSc1cccc(C(=O)CS)c1 + hydrogen ([H][H]) = CSc1cccc(C(O)CS)c1,hydrogenation of the C=O bond,-64,-25,4.3
CSc1cccc(C(=O)CS)c1 + hydrogen peroxide (OO) = CS(=O)c1cccc(C(=O)CS)c1 + water (O),oxidation of the sulfur atom with hydrogen peroxide,-210,-204,35.8
CSc1cccc(C(=O)CS)c1 + nitric acid (O[N+](=O)[O-]) = CSc1cc(C(=O)CS)cc([N+](=O)[O-])c1 + water (O),nitration of the aromatic ring with nitric acid,-123,-116,20.3
CC(=O)NCC(=O)c1cccc(O)c1 + water (O) = CC(=O)NCC(O)(O)c1cccc(O)c1,hydration of the carbonyl group,-21,31,-5.5
CC(=O)NCC(=O)c1cccc(O)c1 + hydroxylamine (NO) = CC(=O)NCC(=NO)c1cccc(O)c1 + water (O),oxime formation,-42,-31,5.5
CC(=O)NCC(=O)c1cccc(O)c1 + chlorine (ClCl) = CC(=O)NCC(=O)c1cc(O)ccc1Cl + hydrogen chloride (Cl),chlorination of the aromatic ring,-102,-97,17.0
CC(=O)NCC(=O)c1cccc(O)c1 + methanol (CO) = COC(O)(CNC(C)=O)c1cccc(O)c1,addition of methanol to the carbonyl group,-40,19,-3.3
CC(=O)NCC(=O)c1cccc(O)c1 + methylamine (CN) = CN=C(CNC(C)=O)c1cccc(O)c1 + water (O),imine formation with methylamine,2,8,-1.4
CC(=O)NCC(=O)c1cccc(O)c1 + chlorine (ClCl) = CC(=O)NC(Cl)C(=O)c1cccc(O)c1 + hydrogen chloride (Cl),chlorination of a saturated carbon,-118,-114,20.0
CC(=O)NCC(=O)c1cccc(O)c1 + methane (C) = ethane (CC) + O=CNCC(=O)c1cccc(O)c1,exchange of groups with methane,37,37,-6.4
CC(=O)NCC(=O)c1cccc(O)c1 + nitric acid (O[N+](=O)[O-]) = CC(=O)NCC(=O)c1cc(O)cc([N+](=O)[O-])c1 + water (O),nitration of the aromatic ring with nitric acid,-118,-112,19.6